# Computed enthalpies of homolysis (gas phase, 298.15 K, some bonds left out, from a machine-learned potential, ±0.5 kcal/mol)

## [N-]=[N+]=Cc1ccc(F)o1

{"bond": "C-F", "radicals_formed": "[N-]=[N+]=Cc1cc[c]o1 + [F]", "enthalpy_of_homolysis_kcal_per_mol": 130.4}
{"bond": "C-H", "radicals_formed": "[N-]=[N+]=Cc1c[c]c(F)o1 + [H]", "enthalpy_of_homolysis_kcal_per_mol": 122.0}
{"bond": "C-H", "radicals_formed": "[N-]=[N+]=Cc1[c]cc(F)o1 + [H]", "enthalpy_of_homolysis_kcal_per_mol": 120.6}
{"bond": "C-C", "radicals_formed": "[CH]=[N+]=[N-] + Fc1cc[c]o1", "enthalpy_of_homolysis_kcal_per_mol": 110.8}
{"bond": "C-H", "radicals_formed": "[N-]=[N+]=[C]c1ccc(F)o1 + [H]", "enthalpy_of_homolysis_kcal_per_mol": 87.0}

## [N-]=[N+]=Cc1ccc(S)o1

{"bond": "C-H", "radicals_formed": "[N-]=[N+]=Cc1[c]cc(S)o1 + [H]", "enthalpy_of_homolysis_kcal_per_mol": 120.3}
{"bond": "C-H", "radicals_formed": "[N-]=[N+]=Cc1c[c]c(S)o1 + [H]", "enthalpy_of_homolysis_kcal_per_mol": 120.2}
{"bond": "C-C", "radicals_formed": "[CH]=[N+]=[N-] + Sc1cc[c]o1", "enthalpy_of_homolysis_kcal_per_mol": 110.5}
{"bond": "C-S", "radicals_formed": "[N-]=[N+]=Cc1cc[c]o1 + [SH]", "enthalpy_of_homolysis_kcal_per_mol": 95.9}
{"bond": "S-H", "radicals_formed": "[N-]=[N+]=Cc1ccc([S])o1 + [H]", "enthalpy_of_homolysis_kcal_per_mol": 68.1}

## [N-]=[N+]=Nc1ccco1

{"bond": "C-H", "radicals_formed": "[N-]=[N+]=Nc1[c]cco1 + [H]", "enthalpy_of_homolysis_kcal_per_mol": 121.6}
{"bond": "C-H", "radicals_formed": "[N-]=[N+]=Nc1cc[c]o1 + [H]", "enthalpy_of_homolysis_kcal_per_mol": 120.8}
{"bond": "C-H", "radicals_formed": "[N-]=[N+]=Nc1c[c]co1 + [H]", "enthalpy_of_homolysis_kcal_per_mol": 120.1}
{"bond": "C-N", "radicals_formed": "[N]=[N+]=[N-] + [c]1ccco1", "enthalpy_of_homolysis_kcal_per_mol": 93.9}

## [SiH3]c1ccco1

{"bond": "C-H", "radicals_formed": "[SiH3]c1c[c]co1 + [H]", "enthalpy_of_homolysis_kcal_per_mol": 119.9}
{"bond": "C-H", "radicals_formed": "[SiH3]c1[c]cco1 + [H]", "enthalpy_of_homolysis_kcal_per_mol": 119.4}
{"bond": "C-H", "radicals_formed": "[SiH3]c1cc[c]o1 + [H]", "enthalpy_of_homolysis_kcal_per_mol": 119.4}
{"bond": "C-Si", "radicals_formed": "[SiH3] + [c]1ccco1", "enthalpy_of_homolysis_kcal_per_mol": 107.2}
{"bond": "Si-H", "radicals_formed": "[SiH2]c1ccco1 + [H]", "enthalpy_of_homolysis_kcal_per_mol": 90.5}

## Brc1ccc(Br)s1

{"bond": "C-H", "radicals_formed": "Brc1[c]cc(Br)s1 + [H]", "enthalpy_of_homolysis_kcal_per_mol": 116.7}
{"bond": "C-Br", "radicals_formed": "[Br] + Brc1cc[c]s1", "enthalpy_of_homolysis_kcal_per_mol": 83.3}

## C#Cc1ccc(Br)s1

{"bond": "C-C", "radicals_formed": "[C]#C + Brc1cc[c]s1", "enthalpy_of_homolysis_kcal_per_mol": 144.1}
{"bond": "C-H", "radicals_formed": "[C]#Cc1ccc(Br)s1 + [H]", "enthalpy_of_homolysis_kcal_per_mol": 126.3}
{"bond": "C-H", "radicals_formed": "C#Cc1c[c]c(Br)s1 + [H]", "enthalpy_of_homolysis_kcal_per_mol": 117.1}
{"bond": "C-H", "radicals_formed": "C#Cc1[c]cc(Br)s1 + [H]", "enthalpy_of_homolysis_kcal_per_mol": 116.4}
{"bond": "C-Br", "radicals_formed": "C#Cc1cc[c]s1 + [Br]", "enthalpy_of_homolysis_kcal_per_mol": 83.3}